# Proton affinities of CS(=O)(=O)C(=O)C1CO1, calculated (isolated molecules, 298.15 K, machine-learned potential, ±2 kJ/mol)

| ion formed | atom | proton affinity (kJ/mol) |
| --- | --- | --- |
| CS(=O)(=[OH+])C(=O)C1CO1 | O | 808.4 |
| CS(=O)(=O)C(=O)C1C[OH+]1 | O | 790.3 |
| CS(=O)(=O)C(=[OH+])C1CO1 | O | 761.1 |